Enthalpies of isomers (computed, gas phase, 298.15 K, machine-learned potential, ±0.013 eV):

C15H15N5O2

| isomer | ΔH relative to the lowest isomer listed (eV) |
| --- | --- |
| O/N=C/[C@@H]1CCCc2ccccc2[C@@H]1OC#Cn1ncnn1 | 0.000 |
| O/N=C/[C@@H]1CCCc2ccccc2[C@H]1OC#Cn1ncnn1 | 0.063 |
| O/N=C\[C@@H]1CCCc2ccccc2[C@H]1OC#Cn1ncnn1 | 0.065 |
| O/N=C\[C@@H]1CCCc2ccccc2[C@@H]1OC#Cn1ncnn1 | 0.041 |

C6H7N5O5

| isomer | ΔH relative to the lowest isomer listed (eV) |
| --- | --- |
| N[C@@H]1c2nnoc2N[C@H]([N+](=O)[O-])[C@H]1C(=O)O | 0.094 |
| N[C@@H]1c2nnoc2N[C@@H]([N+](=O)[O-])[C@H]1C(=O)O | 0.000 |
| N[C@@H]1c2nnoc2N[C@@H]([N+](=O)[O-])[C@@H]1C(=O)O | 0.020 |
| N[C@@H]1c2nnoc2N[C@H]([N+](=O)[O-])[C@@H]1C(=O)O | 0.052 |